**Conformers, calculated (isolated molecules, atoms numbered as in the SMILES, hydrogens last, ±0.004 eV)**

Nc1nncnc1/C(=N\O)C(=O)NC(=O)NC=O

conformer: shape, energy above the lowest (eV)
1: H19-N1-C2-N3 -9°; N6-C7-C8-N9 -24°; C8-N9-O10-H22 11°; C7-C8-C11-O12 -15°; C8-C11-N13-C14 176°; hydrogen bond N1-H···O12 1.89 Å; hydrogen bond O10-H···N6 1.69 Å; hydrogen bond N16-H···O12 1.92 Å, 0.000
2: H19-N1-C2-N3 10°; N6-C7-C8-N9 -122°; C8-N9-O10-H22 176°; C7-C8-C11-O12 16°; C8-C11-N13-C14 -177°; hydrogen bond N1-H···O10 2.18 Å; hydrogen bond N16-H···O12 1.93 Å, 0.074
3: H19-N1-C2-N3 -143°; N6-C7-C8-N9 122°; C8-N9-O10-H22 -176°; C7-C8-C11-O12 -16°; C8-C11-N13-C14 178°; hydrogen bond N1-H···O10 2.18 Å; hydrogen bond N16-H···O12 1.87 Å, 0.285
4: H19-N1-C2-N3 150°; N6-C7-C8-N9 -145°; C8-N9-O10-H22 175°; C7-C8-C11-O12 79°; C8-C11-N13-C14 12°; hydrogen bond N1-H···O10 1.95 Å; hydrogen bond N13-H···O18 1.90 Å, 0.315

Nc1nncnc1O

1: H9-N1-C2-N3 -158°; N6-C7-O8-H12 0°, 0.000
2: H9-N1-C2-N3 1°; N6-C7-O8-H12 -165°, 0.234

Nc1nncnc1OC(=O)c1ncns1

1: H16-N1-C2-N3 -156°; N6-C7-O8-C9 -61°; C7-O8-C9-O10 -7°; O8-C9-C11-N12 3°, 0.000
2: H16-N1-C2-N3 -137°; N6-C7-O8-C9 125°; C7-O8-C9-O10 1°; O8-C9-C11-N12 -178°; hydrogen bond N1-H···O10 2.13 Å, 0.019
3: H16-N1-C2-N3 -16°; N6-C7-O8-C9 -29°; C7-O8-C9-O10 137°; O8-C9-C11-N12 -14°, 0.021
4: H16-N1-C2-N3 137°; N6-C7-O8-C9 -124°; C7-O8-C9-O10 -2°; O8-C9-C11-N12 2°; hydrogen bond N1-H···O10 2.13 Å, 0.023
5: H16-N1-C2-N3 -15°; N6-C7-O8-C9 -66°; C7-O8-C9-O10 -11°; O8-C9-C11-N12 172°, 0.055

Nc1nnn(C(=O)OC(F)F)n1

1: H13-N1-C2-N3 -24°; N4-N5-C6-O7 -178°; N5-C6-O8-C9 180°; C6-O8-C9-F10 159°, 0.000
2: H13-N1-C2-N3 24°; N4-N5-C6-O7 3°; N5-C6-O8-C9 180°; C6-O8-C9-F10 -85°, 0.008
3: H13-N1-C2-N3 -25°; N4-N5-C6-O7 179°; N5-C6-O8-C9 180°; C6-O8-C9-F10 60°, 0.093
4: H13-N1-C2-N3 159°; N4-N5-C6-O7 -1°; N5-C6-O8-C9 -180°; C6-O8-C9-F10 -61°, 0.113
5: H13-N1-C2-N3 -161°; N4-N5-C6-O7 161°; N5-C6-O8-C9 -41°; C6-O8-C9-F10 -38°, 0.259